Geometry, computed (gas phase, Å, at the energy minimum)

23
C8H13NO
N -2.8543 -1.8935 -1.7564
C -0.4230 1.4932 0.0188
H -0.9912 1.9596 0.8162
C -1.6962 -1.2473 0.2665
H -3.4236 -2.4533 -1.1380
H 1.0973 0.8331 2.2514
H 3.3392 1.3732 1.2872
C -1.9019 -1.1222 -1.0478
C 1.3622 0.3656 1.3127
C 2.7107 0.6862 0.7425
H 0.2845 1.6393 -1.9588
H 2.3454 -1.5058 0.6687
O -0.7091 -0.6843 1.0250
H -0.7041 3.0745 -1.3472
C 2.4470 -0.6683 1.3429
H -3.4624 -1.3164 -2.3189
C 0.2118 0.1781 0.3661
H 2.7922 0.7535 -0.3329
H -2.3186 -1.8911 0.8739
H 2.8995 -0.9010 2.2939
C -0.2758 2.1018 -1.1553
H -1.3085 -0.4656 -1.6639
H 0.5788 -0.3093 -0.5466

Structure: C=C[C@H](O/C=C/N)C1CC1

23
C8H13NO
C 1.5576 -2.0144 0.3442
C 0.3660 0.1852 -0.2915
H -3.7193 -0.8081 2.4193
O -0.6554 0.2391 0.7071
H -1.9141 1.1954 -0.6857
H 1.0579 2.2468 0.0188
H -2.0625 -0.6837 2.4039
C 0.6538 1.9599 -2.0243
C 2.4757 -1.2605 -0.5790
H 0.0050 -0.4026 -1.1450
H 0.7109 -2.5226 -0.0931
H 3.5286 -1.2372 -0.3462
C -2.9716 0.3968 0.9742
N -2.9346 -0.2049 2.2365
H 2.2436 -1.2662 -1.6341
C 1.5388 -0.5156 0.3247
H 0.9402 2.9578 -2.3226
H 0.3098 1.2872 -2.7997
C 0.7237 1.5646 -0.7551
H -3.9318 0.7475 0.6294
H 1.9708 -0.0042 1.1744
C -1.8839 0.6434 0.2415
H 1.9908 -2.5040 1.2024

Structure: C=C[C@H](O/C=C\N)C1CC1

36
C13H22O
C -0.4933 -0.1297 0.3445
H -3.7986 0.9687 0.0642
C -0.9056 2.2360 -2.1294
C -2.5856 0.2987 1.8081
C 1.4383 -2.4100 2.6065
H -0.9596 -0.3818 -1.7288
H 2.6656 0.3000 -0.7097
H -3.0118 1.0510 2.4541
H -2.3618 -0.6426 2.2907
H 0.7518 -2.0130 -1.2517
H 1.3128 -3.4852 2.6982
C 2.2660 -0.6961 -0.5045
C -1.6741 0.7358 0.6980
H 2.7314 -0.4806 1.5885
H -0.1718 0.8688 -3.7186
H -3.1422 -0.7234 -0.0855
O 1.5518 -2.1229 1.2333
C -3.0567 0.2498 0.3770
H 1.0385 1.1999 1.0967
H 0.3979 0.1007 2.2942
C 1.0746 -0.9832 -1.4142
C 0.7022 0.1700 1.2483
C 1.8754 -0.7638 0.9622
H -1.5131 1.8026 0.6074
H 2.3413 -2.1078 3.1473
H 0.5770 -1.9165 3.0642
H 0.9771 1.8935 -1.0529
C -0.1010 -0.0395 -1.1399
H -0.8768 3.2947 -1.9190
C 0.1996 1.3707 -1.5952
H 3.0671 -1.4121 -0.6902
H 1.3775 -0.8956 -2.4594
H 0.8554 2.3539 -3.4874
H -0.7843 -1.1706 0.5292
C 0.1306 1.6750 -3.0652
H -1.8956 1.8048 -2.1610

Structure: CO[C@H]1CC[C@H](C2CC2)[C@H](C2CC2)C1

36
C13H22O
H 0.2450 -1.6596 0.5057
C 0.7143 -0.8626 -0.0879
H 2.5990 -1.0434 0.9374
C 1.9485 -2.8156 -1.2663
H 1.6666 -0.7826 -2.0628
H 0.5665 -2.7989 -3.0129
H 0.7756 2.2327 1.2145
H -1.5746 1.5900 0.7507
H -0.2479 -3.1131 -1.4166
H -3.4995 0.4699 -1.8365
C 1.2499 -1.4871 -1.3515
C -0.3550 0.2068 -0.3513
C -0.8429 3.0906 2.9611
H -2.0366 -1.1637 -0.6603
C -0.8275 0.8249 0.9674
H 2.1979 0.7896 2.5988
H -0.2845 3.8627 2.4212
C 1.8574 -0.2689 0.7362
H 1.9842 -3.2926 -0.2969
H 0.9265 -0.4227 2.6760
C 0.6062 -2.7063 -1.9382
H -2.1534 1.6948 -1.8164
H -1.0180 3.4263 3.9794
H -1.8072 2.9469 2.4680
C -1.5567 -0.2881 -2.6208
H -0.6934 0.1317 -3.1163
H 2.3597 0.4947 0.1320
C 0.3205 1.4050 1.7804
C -1.5389 -0.3190 -1.1234
H 2.8160 -2.9833 -1.8860
H -1.3180 0.0554 1.5725
H -2.0246 -1.1077 -3.1447
C 1.3721 0.3475 2.0410
C -2.4358 0.6514 -1.8399
O -0.1016 1.8956 3.0420
H 0.1103 0.9983 -0.9557

Structure: CO[C@H]1CC[C@H](C2CC2)[C@@H](C2CC2)C1

38
C12H16N4O5S
O -1.3135 -1.2544 -2.2567
N 4.0841 3.6723 2.2495
H 0.6333 -0.6921 -1.8461
C 3.0113 1.6553 1.5058
O -1.6676 1.5594 1.4446
H -3.2933 -4.2902 -1.0381
C -1.4828 -2.5076 -0.2320
C 0.9332 1.7708 0.0433
H 0.0203 -2.7160 -1.7886
N -1.5573 -3.9316 0.0679
H 4.7733 1.7966 2.7265
C 3.1528 4.3649 1.5874
S -2.0753 0.7489 0.3436
C 4.0039 2.3419 2.1960
O -1.8004 -3.5396 -2.2506
N -2.4692 1.7332 -0.8829
H -1.9511 -5.4209 -1.3788
H 3.0273 0.5746 1.4844
C -0.5416 -0.2064 -0.1373
H -2.5012 -2.1236 -0.2126
C -0.5944 -1.5876 0.5652
H -2.8939 1.2377 -1.6546
C -2.2153 -4.3940 -1.1447
H -0.6208 -4.3225 0.1043
H -1.7007 2.3415 -1.1430
N 0.6141 0.4904 0.3899
C -1.0599 -2.5114 -1.6802
H -0.5211 0.6044 -2.1659
C 2.0462 2.3905 0.8245
H 0.8850 0.2179 1.3212
H -0.9356 -1.4723 1.5950
C 2.1258 3.7774 0.8608
H 0.4300 -1.9738 0.5802
H 3.2351 5.4421 1.6414
O 0.3715 2.3778 -0.8547
O -3.1543 -0.1757 0.4768
C -0.3948 -0.3510 -1.6740
H 1.3967 4.3731 0.3326

Structure: NS(=O)(=O)[C@]1(NC(=O)c2ccncc2)CO[C@@H]2OCN[C@H]2C1

35
C12H19NO2S
H 3.3162 0.0005 1.6433
C 1.2165 0.5366 -2.3664
C 1.5409 2.4590 -0.9579
H -3.6593 -0.3123 -1.9783
S 0.5377 -0.6778 2.3993
C -2.2582 -0.0249 -0.3552
H 3.6399 -1.2388 0.4366
H -0.5767 -1.3606 -0.3237
O -0.2123 -1.6835 3.0801
H -3.8715 -0.2248 1.0629
H 2.4877 2.0810 0.9351
H 1.3330 -2.1772 0.7824
C 2.1431 1.6515 0.0035
H -2.1871 -1.2729 -2.1333
C 1.8198 -0.2659 -1.4052
C -3.2921 0.5705 0.5902
N -0.4557 -0.0030 1.3011
H 2.2891 -2.1722 2.2638
C -2.9186 -0.8863 -1.4231
C 2.2798 0.2789 -0.2050
C -1.2274 -0.8552 0.3989
H -0.0095 0.7868 0.8496
H 0.8623 0.0982 -3.2890
H 1.9312 -1.3282 -1.5870
H 1.4372 3.5199 -0.7787
H -1.7221 -1.6137 1.0058
H -2.8204 1.1543 1.3779
H -3.4298 -1.7361 -0.9669
C 1.0704 1.9026 -2.1424
C 2.8586 -0.6089 0.8660
H 0.6000 2.5277 -2.8880
O 1.1554 0.4047 3.0988
H -3.9842 1.2142 0.0479
C 1.8271 -1.5336 1.5114
H -1.7210 0.7895 -0.8545

Structure: CC(C)CNS(=O)(=O)CCc1ccccc1